Calculated geometry and vibrations (gas phase, Å, at the energy minimum)

**CC(=O)C/N=C\C=C\C1CC1, C9H13NO**

Vibrational wavenumbers, cm⁻¹: 22, 25, 59, 68, 135, 159, 170, 174, 204, 369, 381, 394, 443, 509, 519, 526, 663, 782, 800, 819, 834, 859, 881, 923, 950, 978, 1000, 1006, 1031, 1054, 1075, 1081, 1131, 1138, 1205, 1213, 1221, 1241, 1271, 1286, 1328, 1354, 1383, 1397, 1430, 1439, 1463, 1474, 1475, 1513, 1668, 1697, 1772, 3002, 3054, 3066, 3097, 3122, 3125, 3149, 3153, 3168, 3177, 3182, 3237, 3250
Zero-point energy: 126.9 kcal/mol
Entropy at 298.15 K (vibrations below 60 cm^-1 counted as 60): 462.6 J/(mol K)
Rotational constants (GHz): 4.000, 0.319, 0.304

24
C9H13NO
C -3.490 3.123 -0.113
C -2.650 2.571 -1.228
O -2.831 2.866 -2.390
C -1.507 1.633 -0.874
N -1.635 1.065 0.455
C -0.789 0.178 0.815
C 0.336 -0.358 0.058
C 1.150 -1.279 0.597
C 2.308 -1.875 -0.071
C 2.653 -3.317 0.232
C 3.523 -2.225 0.760
H -4.174 3.863 -0.514
H -2.853 3.555 0.658
H -4.035 2.311 0.365
H -0.592 2.232 -0.951
H -1.461 0.875 -1.660
H -0.914 -0.230 1.817
H 0.519 -0.001 -0.948
H 0.950 -1.620 1.610
H 2.495 -1.535 -1.080
H 2.011 -3.837 0.927
H 3.022 -3.916 -0.585
H 4.489 -2.074 0.305
H 3.474 -2.002 1.816

**N[C@]12C[C@](Cl)(Nc3nccnn3)N[C@H]3[C@@H]([N+](=O)[O-])CN[C@]31C2, C11H15ClN8O2**

Vibrational wavenumbers, cm⁻¹: 22, 36, 42, 76, 103, 117, 135, 168, 187, 189, 212, 240, 260, 272, 288, 320, 328, 357, 369, 378, 391, 427, 433, 478, 489, 520, 542, 558, 566, 586, 612, 635, 645, 653, 701, 720, 740, 775, 796, 806, 813, 840, 868, 891, 901, 905, 918, 937, 961, 981, 982, 998, 1006, 1029, 1053, 1072, 1097, 1103, 1127, 1135, 1138, 1152, 1188, 1201, 1227, 1230, 1243, 1271, 1297, 1302, 1321, 1331, 1337, 1350, 1367, 1389, 1407, 1410, 1416, 1447, 1463, 1471, 1478, 1484, 1528, 1546, 1584, 1603, 1617, 1696, 3072, 3082, 3089, 3132, 3134, 3161, 3167, 3177, 3218, 3233, 3435, 3560, 3573, 3602, 3638
Zero-point energy: 180.9 kcal/mol
Entropy at 298.15 K (vibrations below 60 cm^-1 counted as 60): 579.1 J/(mol K)
Rotational constants (GHz): 0.425, 0.199, 0.184

37
C11H15ClN8O2
N 1.208 1.847 0.422
C 1.717 0.520 0.683
C 1.714 -0.443 -0.467
C 0.201 -0.818 -0.693
Cl 0.185 -2.774 -0.735
N -0.298 -0.630 -2.044
C -0.520 0.525 -2.719
N -0.975 0.352 -3.983
C -1.215 1.466 -4.634
C -1.002 2.718 -4.042
N -0.534 2.816 -2.811
N -0.287 1.699 -2.128
N -0.697 -0.259 0.213
C -0.483 0.107 1.639
C -1.107 -0.899 2.590
N -2.542 -1.219 2.330
O -2.990 -2.199 2.900
O -3.181 -0.482 1.590
C -0.216 -2.133 2.445
N 1.097 -1.590 2.073
C 0.985 -0.143 1.858
C 2.303 0.549 2.067
H 1.986 2.477 0.277
H 0.620 1.877 -0.406
H 2.265 -1.351 -0.253
H 2.087 -0.001 -1.391
H -0.425 -1.466 -2.588
H -1.581 1.379 -5.649
H -1.197 3.644 -4.561
H -1.664 -0.332 -0.060
H -0.815 1.127 1.792
H -1.090 -0.500 3.604
H -0.161 -2.714 3.362
H -0.608 -2.772 1.657
H 1.757 -1.758 2.816
H 3.078 -0.151 2.351
H 2.385 1.534 2.498

**N[C@]12C[C@](Cl)(Nc3nccnn3)N[C@H]3[C@@H]([N+](=O)[O-])CN[C@@]31C2, C11H15ClN8O2**

Vibrational wavenumbers, cm⁻¹: 31, 51, 56, 68, 73, 88, 122, 148, 156, 185, 208, 230, 253, 275, 292, 304, 315, 329, 355, 388, 398, 424, 438, 454, 480, 492, 509, 554, 580, 605, 613, 633, 652, 673, 713, 727, 757, 792, 815, 849, 858, 869, 878, 892, 899, 914, 920, 949, 979, 999, 1005, 1025, 1028, 1035, 1053, 1062, 1068, 1100, 1125, 1134, 1152, 1179, 1189, 1228, 1234, 1252, 1264, 1280, 1290, 1314, 1325, 1332, 1360, 1367, 1375, 1404, 1407, 1412, 1438, 1438, 1457, 1478, 1491, 1500, 1538, 1544, 1584, 1612, 1616, 1657, 2988, 3053, 3089, 3110, 3140, 3151, 3151, 3178, 3218, 3254, 3479, 3490, 3576, 3587, 3640
Zero-point energy: 181.1 kcal/mol
Entropy at 298.15 K (vibrations below 60 cm^-1 counted as 60): 590.0 J/(mol K)
Rotational constants (GHz): 0.386, 0.200, 0.191

37
C11H15ClN8O2
N 3.100 1.165 0.477
C 1.799 0.713 0.895
C 1.549 -0.739 0.538
C 0.170 -1.297 0.919
Cl 0.277 -1.883 2.680
N -0.115 -2.546 0.232
C -0.282 -2.677 -1.111
N -0.376 -3.949 -1.556
C -0.565 -4.057 -2.852
C -0.658 -2.927 -3.672
N -0.551 -1.709 -3.168
N -0.355 -1.569 -1.859
N -0.882 -0.360 0.798
C -0.611 0.873 0.109
C -1.666 1.986 0.241
N -2.427 1.796 1.524
O -2.022 2.317 2.547
O -3.407 1.066 1.446
C -0.816 3.281 0.217
N 0.606 2.892 0.089
C 0.617 1.564 0.642
C 1.060 1.336 2.063
H 3.123 2.178 0.481
H 3.806 0.851 1.132
H 1.637 -0.818 -0.548
H 2.300 -1.389 0.984
H 0.046 -3.401 0.735
H -0.644 -5.057 -3.261
H -0.815 -2.997 -4.737
H -1.778 -0.785 0.613
H -0.467 0.713 -0.967
H -2.431 1.931 -0.526
H -1.107 3.937 -0.599
H -0.959 3.804 1.160
H 0.838 2.832 -0.897
H 0.454 0.736 2.723
H 1.551 2.189 2.508